**Calculated geometry and vibrations (isolated molecules, Å, at the energy minimum)**

**COc1ccc(C(=O)C=O)cc1, C9H8O3**

20
COc1ccc(C(=O)C=O)cc1
C 0.6337 -1.9300 2.9740
O -0.5482 -1.6523 2.2421
C -0.4274 -0.8764 1.1432
C -1.6160 -0.6335 0.4416
C -1.5952 0.1417 -0.6953
C -0.3940 0.7026 -1.1591
C -0.4418 1.4991 -2.3958
O -1.4489 1.6221 -3.0711
C 0.7696 2.2641 -2.9343
O 1.7692 2.5387 -2.3209
C 0.7827 0.4567 -0.4532
C 0.7729 -0.3323 0.6931
H 0.3292 -2.5613 3.8013
H 1.3602 -2.4603 2.3573
H 1.0806 -1.0129 3.3589
H -2.5325 -1.0685 0.8124
H -2.5028 0.3304 -1.2504
H 0.5970 2.6002 -3.9702
H 1.7137 0.8828 -0.7907
H 1.6981 -0.5110 1.2172

Harmonic vibrations (cm^-1): 31, 73, 81, 132, 148, 234, 248, 278, 300, 376, 420, 479, 502, 531, 583, 632, 671, 684, 745, 824, 829, 857, 975, 1000, 1010, 1027, 1064, 1083, 1133, 1182, 1199, 1214, 1297, 1321, 1337, 1356, 1380, 1456, 1481, 1508, 1517, 1553, 1618, 1652, 1707, 1772, 2969, 3030, 3102, 3165, 3201, 3215, 3222, 3239
Zero-point energy: 4.131 eV
Entropy at 298.15 K (vibrations below 60 cm^-1 counted as 60): 434.2 J/(mol K)
Rotational constants (GHz): 2.316, 0.503, 0.416

**CP(C)C(=O)C(=O)CC(=O)O, C6H9O4P**

20
CP(C)C(=O)C(=O)CC(=O)O
C 0.6701 1.9507 1.0426
P 1.6597 0.4234 1.3017
C 0.8287 -0.3101 2.7594
C 0.8826 -0.6770 0.0421
O 0.5643 -1.8306 0.2525
C 0.7471 -0.1355 -1.3849
O 1.4597 0.7573 -1.7754
C -0.2972 -0.8087 -2.2416
C -1.6612 -0.5410 -1.6666
O -1.8753 0.1504 -0.7039
O -2.6271 -1.1577 -2.3622
H 1.0407 2.4757 0.1660
H 0.8195 2.5874 1.9141
H -0.3924 1.7440 0.9246
H 1.1951 -1.3238 2.9033
H 1.0824 0.2794 3.6391
H -0.2532 -0.3383 2.6372
H -0.1368 -1.8866 -2.2538
H -0.2428 -0.4270 -3.2586
H -3.4640 -0.9320 -1.9358

Harmonic vibrations (cm^-1): 33, 36, 62, 82, 132, 143, 154, 174, 202, 229, 249, 289, 355, 421, 438, 505, 567, 611, 620, 668, 689, 739, 752, 840, 880, 904, 922, 937, 976, 1001, 1171, 1186, 1267, 1308, 1318, 1333, 1409, 1441, 1465, 1468, 1475, 1487, 1695, 1775, 1805, 3041, 3044, 3081, 3130, 3132, 3143, 3146, 3152, 3764
Zero-point energy: 4.020 eV
Entropy at 298.15 K (vibrations below 60 cm^-1 counted as 60): 479.0 J/(mol K)
Rotational constants (GHz): 1.589, 0.616, 0.580

**CP(C)C(=O)C(=O)F, C4H6FO2P**

14
CP(C)C(=O)C(=O)F
C 0.1653 -0.7751 -1.8327
P -0.2021 -0.9650 -0.0524
C 1.3948 -0.4615 0.7071
C -1.1679 0.5960 0.1435
O -1.7252 1.1765 -0.7566
C -1.3570 1.0820 1.5895
O -0.9978 0.5036 2.5589
F -1.9811 2.2539 1.6532
H 0.8307 -1.5826 -2.1353
H -0.7593 -0.8591 -2.3991
H 0.6289 0.1848 -2.0555
H 1.2873 -0.4041 1.7868
H 2.1230 -1.2376 0.4748
H 1.7604 0.4881 0.3179

Harmonic vibrations (cm^-1): 44, 66, 145, 160, 168, 200, 232, 254, 336, 415, 422, 559, 686, 734, 741, 754, 839, 886, 925, 954, 986, 1253, 1321, 1336, 1465, 1466, 1478, 1484, 1721, 1860, 3040, 3043, 3125, 3132, 3146, 3157
Zero-point energy: 2.637 eV
Entropy at 298.15 K (vibrations below 60 cm^-1 counted as 60): 406.7 J/(mol K)
Rotational constants (GHz): 2.851, 1.252, 0.960